## Tautomers (computed, isolated molecules, 298.15 K, ±2 kJ/mol)

tautomer A: tautomer B | ΔH (A to B) (kJ/mol) | ΔG (A to B) (kJ/mol)
C=CC(O)OC(O)=CCC#N: C=CC(O)OC(=O)CCC#N | -108 | -109
C=CC(O)OC(O)=CCN: C=CC(O)OC(=O)CCN | -96 | -97
C=CC(O)OC(O)=Cc1ccc([N+](=O)[O-])cc1: C=CC(O)OC(=O)Cc1ccc([N+](=O)[O-])cc1 | -88 | -88
C=CC(OC(O)=CC#N)C1CC1: C=CC(OC(=O)CC#N)C1CC1 | -73 | -75